**Bond strengths, calculated (isolated molecules, 298.15 K, ±2 kJ/mol)**

CC(C)(C)C1C=C1B(O)O:

| bond | radicals formed | bond dissociation enthalpy (kJ/mol) |
| --- | --- | --- |
| B-O | CC(C)(C)C1C=C1[B]O + [OH] | 619 |
| C-B | CC(C)(C)C1[C]=C1 + O[B]O | 489 |
| O-H | CC(C)(C)C1C=C1B([O])O + [H] | 483 |
| C-H | CC(C)(C)C1[C]=C1B(O)O + [H] | 438 |
| C-H | [CH2]C(C)(C)C1C=C1B(O)O + [H] | 424 |
| C-H | CC(C)(C)[C]1C=C1B(O)O + [H] | 381 |
| C-C | C[C](C)C + OB(O)C1=C[CH]1 | 350 |
| C-C | [CH3] + C[C](C)C1C=C1B(O)O | 350 |

COCN(C=O)CC(F)F:

| bond | radicals formed | bond dissociation enthalpy (kJ/mol) |
| --- | --- | --- |
| C-F | COCN(C=O)C[CH]F + [F] | 508 |
| C-H | COCN(C=O)C[C](F)F + [H] | 433 |
| C-H | COCN([CH]C(F)F)C=O + [H] | 408 |
| C-H | [CH2]OCN(C=O)CC(F)F + [H] | 405 |
| C-N | [CH2]OC + O=C[N]CC(F)F | 403 |
| C-N | COC[N]C=O + [CH2]C(F)F | 403 |
| C-H | CO[CH]N(C=O)CC(F)F + [H] | 399 |
| C-H | COCN([C]=O)CC(F)F + [H] | 397 |
| C-N | COC[N]CC(F)F + [CH]=O | 397 |
| C-C | [CH2]N(C=O)COC + F[CH]F | 369 |
| C-O | [CH3] + [O]CN(C=O)CC(F)F | 354 |
| C-O | C[O] + [CH2]N(C=O)CC(F)F | 347 |